Conformers, computed (gas phase, atoms numbered as in the SMILES, hydrogens last, machine-learned potential, ±0.4 kJ/mol):

CO[C@@](C)(O)CCO

conformer	shape	ΔE (kJ/mol)
1	C1-O2-C3-C4 -59°; O2-C3-O5-H15 77°; O2-C3-C6-C7 -53°; C3-C6-C7-O8 -63°; C6-C7-O8-H20 168°; hydrogen bond O5-H···O8 1.91 Å	0.0
2	C1-O2-C3-C4 -54°; O2-C3-O5-H15 65°; O2-C3-C6-C7 58°; C3-C6-C7-O8 -72°; C6-C7-O8-H20 43°; hydrogen bond O8-H···O2 1.96 Å	4.0
3	C1-O2-C3-C4 -175°; O2-C3-O5-H15 -64°; O2-C3-C6-C7 63°; C3-C6-C7-O8 -62°; C6-C7-O8-H20 47°; hydrogen bond O8-H···O2 2.04 Å	6.6
4	C1-O2-C3-C4 -165°; O2-C3-O5-H15 90°; O2-C3-C6-C7 58°; C3-C6-C7-O8 -65°; C6-C7-O8-H20 50°; hydrogen bond O8-H···O2 2.00 Å	13.2
5	C1-O2-C3-C4 -63°; O2-C3-O5-H15 -86°; O2-C3-C6-C7 -64°; C3-C6-C7-O8 -76°; C6-C7-O8-H20 53°; hydrogen bond O8-H···O5 2.03 Å	14.5

CC(=O)Cc1cc(B(O)O)on1

conformer	shape	ΔE (kJ/mol)
1	C1-C2-C4-C5 -77°; C2-C4-C5-C6 -66°; C6-C7-B8-O9 -179°; C7-B8-O9-H19 0°; C7-B8-O10-H20 180°	0.0
2	C1-C2-C4-C5 54°; C2-C4-C5-C6 73°; C6-C7-B8-O9 179°; C7-B8-O9-H19 0°; C7-B8-O10-H20 0°	11.8
3	C1-C2-C4-C5 -58°; C2-C4-C5-C6 -72°; C6-C7-B8-O9 178°; C7-B8-O9-H19 -180°; C7-B8-O10-H20 179°	20.0
4	C1-C2-C4-C5 -61°; C2-C4-C5-C6 -73°; C6-C7-B8-O9 1°; C7-B8-O9-H19 -179°; C7-B8-O10-H20 -180°	22.1